# Tautomeric equilibria, computed (gas phase, 298.15 K, ±1.4 kJ/mol)

tautomer A	tautomer B	ΔH (A to B) (kJ/mol)	ΔG (A to B) (kJ/mol)	B at equilibrium (%)
NC(=O)COCF	NC(O)=COCF	99.8	100.4	<1
NC(=O)COCF	N=C(O)COCF	50.6	52.7	<1